**Tautomeric equilibria (computed, isolated molecules, 298.15 K, ±2 kJ/mol)**

tautomer A	tautomer B	ΔH (A to B) (kJ/mol)	ΔG (A to B) (kJ/mol)
C=C(O)ONC(=O)N=C(O)OC	COC(=O)NC(=O)NOC(C)=O	-146	-152
C=C(O)ON=C(O)N=C(O)OC	COC(=O)NC(=O)NOC(C)=O	-189	-193
COC(O)=NC(O)=NOC(C)=O	COC(=O)NC(=O)NOC(C)=O	-84	-84
C=C(O)ON=C(O)NC(=O)OC	COC(=O)NC(=O)NOC(C)=O	-145	-146
COCN=C(O)NCC#N	COCNC(=O)NCC#N	-57	-59
COCNC(O)=NCC#N	COCNC(=O)NCC#N	-68	-70
COCNC(O)=NCC(=O)O	COCNC(=O)NCC(=O)O	-68	-67
COCNC(O)=NC=C(O)O	COCNC(=O)NCC(=O)O	-155	-153
COCN=C(O)NCC(=O)O	COCNC(=O)NCC(=O)O	-60	-60
COCN=C(O)NC=C(O)O	COCNC(=O)NCC(=O)O	-137	-138
COCNC(O)=NCC(C)=O	COCNC(=O)NCC(C)=O	-62	-66
COCNC(=O)NC=C(C)O	COCNC(=O)NCC(C)=O	-31	-35
C=C(O)CNC(O)=NCOC	COCNC(=O)NCC(C)=O	-90	-97
C=C(O)CNC(=O)NCOC	COCNC(=O)NCC(C)=O	-41	-47
COCN=C(O)NCCO	COCNC(=O)NCCO	-65	-67
COCNC(O)=NCCO	COCNC(=O)NCCO	-59	-62
COCN=C(O)NCCl	COCNC(=O)NCCl	-59	-60
COCNC(O)=NCCl	COCNC(=O)NCCl	-61	-62
COCNC(O)=NCN	COCNC(=O)NCN	-60	-62
COCN=C(O)NCN	COCNC(=O)NCN	-60	-60
COCN=C(O)NCO	COCNC(=O)NCO	-55	-57
COCNC(O)=NCO	COCNC(=O)NCO	-68	-69